Computed electron affinities of radicals (gas phase, 298.15 K, from a machine-learned potential, ±1.8 kJ/mol)

radical: anion | electron affinity (kJ/mol)
- CC(=O)CC([NH])O: CC(=O)CC([NH-])O | 163.4
- CC(=O)[CH]C(N)O: CC(=O)[CH-]C(N)O | 223.9
- [CH2]C(=O)CC(N)O: [CH2-]C(=O)CC(N)O | 233.2
- CC(=O)CC(N)[O]: CC(=O)CC(N)[O-] | 245.1